**Bond dissociation enthalpies (calculated, isolated molecules, 298.15 K, machine-learned potential, ±2 kJ/mol)**

NCSSCCC(=O)O:

bond	radicals formed	bond dissociation enthalpy (kJ/mol)
C-O	NCSSCC[C]=O + [OH]	460.6
O-H	NCSSCCC([O])=O + [H]	460.1
N-H	[NH]CSSCCC(=O)O + [H]	425.3
C-H	NCSS[CH]CC(=O)O + [H]	393.7
C-H	NCSSC[CH]C(=O)O + [H]	388.6
C-C	[CH2]CSSCN + O=[C]O	384.1
C-H	N[CH]SSCCC(=O)O + [H]	367.6
C-N	[NH2] + [CH2]SSCCC(=O)O	347.6
C-C	[CH2]SSCN + [CH2]C(=O)O	338.0
S-S	NC[S] + O=C(O)CC[S]	282.3
C-S	NCS[S] + [CH2]CC(=O)O	248.3
C-S	[CH2]N + O=C(O)CCS[S]	228.6

Nc1ccc(CSSCCCO)cc1:

bond	radicals formed	bond dissociation enthalpy (kJ/mol)
C-H	Nc1[c]cc(CSSCCCO)cc1 + [H]	472.5
C-H	Nc1c[c]c(CSSCCCO)cc1 + [H]	469.2
O-H	Nc1ccc(CSSCCC[O])cc1 + [H]	443.4
C-N	[NH2] + OCCCSSCc1cc[c]cc1	439.1
C-C	Nc1cc[c]cc1 + [CH2]SSCCCO	421.7
C-H	Nc1ccc(CSSC[CH]CO)cc1 + [H]	416.0
C-O	[CH2]CCSSCc1ccc(N)cc1 + [OH]	398.4
C-H	Nc1ccc(CSSCC[CH]O)cc1 + [H]	392.4
C-H	Nc1ccc(CSS[CH]CCO)cc1 + [H]	391.9
N-H	[NH]c1ccc(CSSCCCO)cc1 + [H]	381.8
C-C	[CH2]CSSCc1ccc(N)cc1 + [CH2]O	363.7
C-C	[CH2]SSCc1ccc(N)cc1 + [CH2]CO	362.6
C-H	Nc1ccc([CH]SSCCCO)cc1 + [H]	361.1
S-S	Nc1ccc(C[S])cc1 + OCCC[S]	287.6
C-S	Nc1ccc(CS[S])cc1 + [CH2]CCO	260.5
C-S	[CH2]c1ccc(N)cc1 + OCCCS[S]	203.0

O=C(O)CCSSCO:

bond	radicals formed	bond dissociation enthalpy (kJ/mol)
O-H	[O]C(=O)CCSSCO + [H]	469.3
C-O	O=[C]CCSSCO + [OH]	468.5
O-H	[O]CSSCCC(=O)O + [H]	452.7
C-C	O=[C]O + [CH2]CSSCO	398.1
C-H	O=C(O)[CH]CSSCO + [H]	393.8
C-H	O=C(O)C[CH]SSCO + [H]	393.5
C-O	[CH2]SSCCC(=O)O + [OH]	389.6
C-H	O=C(O)CCSS[CH]O + [H]	378.5
C-C	[CH2]C(=O)O + [CH2]SSCO	350.7
S-S	O=C(O)CC[S] + OC[S]	291.4
C-S	[CH2]CC(=O)O + OCS[S]	263.6
C-S	O=C(O)CCS[S] + [CH2]O	252.7

O=CCSSCCF:

bond	radicals formed	bond dissociation enthalpy (kJ/mol)
C-F	[CH2]CSSCC=O + [F]	465.5
C-H	O=CCSSC[CH]F + [H]	412.3
C-H	O=CCSS[CH]CF + [H]	398.8
C-H	O=[C]CSSCCF + [H]	373.5
C-C	[CH2]SSCC=O + [CH2]F	360.9
C-H	O=C[CH]SSCCF + [H]	356.8
C-C	[CH]=O + [CH2]SSCCF	322.0
S-S	O=CC[S] + FCC[S]	275.0
C-S	O=CCS[S] + [CH2]CF	254.7
C-S	[CH2]C=O + FCCS[S]	215.8

O=CCSSCCc1ccccc1:

bond	radicals formed	bond dissociation enthalpy (kJ/mol)
C-H	O=CCSSCCc1cc[c]cc1 + [H]	473.6
C-H	O=CCSSCCc1[c]cccc1 + [H]	472.3
C-H	O=CCSSCCc1c[c]ccc1 + [H]	472.1
C-C	[CH2]CSSCC=O + [c]1ccccc1	430.3
C-H	O=CCSS[CH]Cc1ccccc1 + [H]	397.1
C-H	O=[C]CSSCCc1ccccc1 + [H]	372.7
C-H	O=CCSSC[CH]c1ccccc1 + [H]	364.4
C-H	O=C[CH]SSCCc1ccccc1 + [H]	358.8
C-C	[CH]=O + [CH2]SSCCc1ccccc1	324.5
C-C	[CH2]SSCC=O + [CH2]c1ccccc1	308.1
S-S	O=CC[S] + [S]CCc1ccccc1	280.3
C-S	O=CCS[S] + [CH2]Cc1ccccc1	261.0
C-S	[CH2]C=O + [S]SCCc1ccccc1	216.3

O=[N+]([O-])CSSCCO:

bond	radicals formed	bond dissociation enthalpy (kJ/mol)
O-H	[O]CCSSC[N+](=O)[O-] + [H]	447.4
C-H	O=[N+]([O-])CSS[CH]CO + [H]	399.3
C-O	[CH2]CSSC[N+](=O)[O-] + [OH]	394.1
C-H	O=[N+]([O-])CSSC[CH]O + [H]	383.9
C-H	O=[N+]([O-])[CH]SSCCO + [H]	383.2
C-C	[CH2]SSC[N+](=O)[O-] + [CH2]O	350.3
S-S	O=[N+]([O-])C[S] + OCC[S]	279.9
C-S	O=[N+]([O-])CS[S] + [CH2]CO	271.3
C-S	[CH2][N+](=O)[O-] + OCCS[S]	239.9
C-N	O=[N+][O-] + [CH2]SSCCO	220.6

OCCSSCc1ccco1:

bond	radicals formed	bond dissociation enthalpy (kJ/mol)
C-H	OCCSSCc1[c]cco1 + [H]	503.5
C-H	OCCSSCc1c[c]co1 + [H]	502.4
C-H	OCCSSCc1cc[c]o1 + [H]	502.0
C-C	[CH2]SSCCO + [c]1ccco1	447.4
O-H	[O]CCSSCc1ccco1 + [H]	443.4
C-H	OC[CH]SSCc1ccco1 + [H]	400.9
C-O	[OH] + [CH2]CSSCc1ccco1	392.7
C-H	O[CH]CSSCc1ccco1 + [H]	385.7
C-H	OCCSS[CH]c1ccco1 + [H]	348.7
C-C	[CH2]O + [CH2]SSCc1ccco1	346.7
S-S	OCC[S] + [S]Cc1ccco1	283.4
C-S	[CH2]CO + [S]SCc1ccco1	258.6
C-S	OCCS[S] + [CH2]c1ccco1	188.7

OCCSSCc1cccs1:

bond	radicals formed	bond dissociation enthalpy (kJ/mol)
C-H	OCCSSCc1cc[c]s1 + [H]	493.2
C-H	OCCSSCc1[c]ccs1 + [H]	484.3
C-H	OCCSSCc1c[c]cs1 + [H]	483.2
O-H	[O]CCSSCc1cccs1 + [H]	444.2
C-C	[CH2]SSCCO + [c]1cccs1	433.3
C-H	OC[CH]SSCc1cccs1 + [H]	397.4
C-H	O[CH]CSSCc1cccs1 + [H]	394.2
C-O	[OH] + [CH2]CSSCc1cccs1	393.3
C-H	OCCSS[CH]c1cccs1 + [H]	351.4
C-C	[CH2]O + [CH2]SSCc1cccs1	348.0
S-S	OCC[S] + [S]Cc1cccs1	287.5
C-S	[CH2]CO + [S]SCc1cccs1	260.6
C-S	OCCS[S] + [CH2]c1cccs1	194.1